**Calculated bond strengths (isolated molecules, 298.15 K, from a machine-learned potential, ±1.9 kJ/mol)**

**NCC1CCC(C=O)C1**

| bond | radicals formed | bond dissociation enthalpy (kJ/mol) |
| --- | --- | --- |
| C-C | [CH2]N + O=CC1C[CH]CC1 | 334.5 |
| C-C | NCC1C[CH]CC1 + [CH]=O (formyl radical) | 339.7 |
| C-N | [NH2] (amino radical) + [CH2]C1CCC(C=O)C1 | 359.7 |
| C-H | NCC1CC[C](C=O)C1 + [H] (hydrogen atom) | 359.8 |
| C-H | NCC1CCC([C]=O)C1 + [H] (hydrogen atom) | 375.6 |
| C-H | N[CH]C1CCC(C=O)C1 + [H] (hydrogen atom) | 386.3 |
| C-H | NC[C]1CCC(C=O)C1 + [H] (hydrogen atom) | 403.4 |
| C-H | NCC1[CH]CC(C=O)C1 + [H] (hydrogen atom) | 403.9 |
| C-H | NCC1C[CH]C(C=O)C1 + [H] (hydrogen atom) | 405.5 |
| C-H | NCC1[CH]C(C=O)CC1 + [H] (hydrogen atom) | 406.5 |
| N-H | [NH]CC1CCC(C=O)C1 + [H] (hydrogen atom) | 418.0 |

**CN(C)CC=NO**

| bond | radicals formed | bond dissociation enthalpy (kJ/mol) |
| --- | --- | --- |
| N-O | CN(C)CC=[N] + [OH] (hydroxyl radical) | 256.9 |
| C-N | C[N]C + [CH2]C=NO | 271.4 |
| C-H | CN(C)[CH]C=NO + [H] (hydrogen atom) | 327.5 |
| C-N | [CH3] (methyl radical) + C[N]CC=NO | 329.1 |
| O-H | CN(C)CC=N[O] + [H] (hydrogen atom) | 352.1 |
| C-C | [CH2]N(C)C + [CH]=NO | 370.7 |
| C-H | [CH2]N(C)CC=NO + [H] (hydrogen atom) | 388.2 |
| C-H | CN(C)C[C]=NO + [H] (hydrogen atom) | 435.5 |

**C#CCC(F)OC(C)=O**

| bond | radicals formed | bond dissociation enthalpy (kJ/mol) |
| --- | --- | --- |
| C-C | C#C[CH2] + CC(=O)O[CH]F | 348.5 |
| C-H | C#C[CH]C(F)OC(C)=O + [H] (hydrogen atom) | 383.1 |
| C-C | C#CCC(F)O[C]=O + [CH3] (methyl radical) | 397.2 |
| C-O | C#CC[CH]F + CC([O])=O | 398.5 |
| C-O | C#CCC([O])F + C[C]=O (acetyl radical) | 404.9 |
| C-H | C#CCC(F)OC([CH2])=O + [H] (hydrogen atom) | 412.7 |
| C-H | C#CC[C](F)OC(C)=O + [H] (hydrogen atom) | 430.8 |
| C-F | C#CC[CH]OC(C)=O + [F] (fluorine atom) | 492.5 |
| C-C | [C]#C + [CH2]C(F)OC(C)=O | 528.7 |
| C-H | [C]#CCC(F)OC(C)=O + [H] (hydrogen atom) | 559.3 |

**CSC(N)C1CN1**

| bond | radicals formed | bond dissociation enthalpy (kJ/mol) |
| --- | --- | --- |
| C-S | C[S] + N[CH]C1CN1 | 273.1 |
| C-S | [CH3] (methyl radical) + NC([S])C1CN1 | 309.4 |
| C-N | CS[CH]C1CN1 + [NH2] (amino radical) | 337.9 |
| C-H | CS[C](N)C1CN1 + [H] (hydrogen atom) | 363.1 |
| C-C | CS[CH]N + [CH]1CN1 | 370.4 |
| C-H | [CH2]SC(N)C1CN1 + [H] (hydrogen atom) | 391.1 |
| N-H | CSC(N)C1C[N]1 + [H] (hydrogen atom) | 399.0 |
| N-H | CSC([NH])C1CN1 + [H] (hydrogen atom) | 418.1 |
| C-H | CSC(N)[C]1CN1 + [H] (hydrogen atom) | 437.8 |
| C-H | CSC(N)C1[CH]N1 + [H] (hydrogen atom) | 441.6 |

**C=C=CF**

| bond | radicals formed | bond dissociation enthalpy (kJ/mol) |
| --- | --- | --- |
| C-H | [CH]=C=CF + [H] (hydrogen atom) | 372.6 |
| C-F | [CH]=C=C + [F] (fluorine atom) | 407.6 |
| C-H | C=C=[C]F + [H] (hydrogen atom) | 432.2 |

**C1CC2CSCOC2C1**

| bond | radicals formed | bond dissociation enthalpy (kJ/mol) |
| --- | --- | --- |
| C-H | [CH]1OC2CCCC2CS1 + [H] (hydrogen atom) | 387.5 |
| C-H | [CH]1SCOC2CCCC12 + [H] (hydrogen atom) | 389.5 |
| C-H | C1C[C]2CSCOC2C1 + [H] (hydrogen atom) | 396.0 |
| C-H | C1C[C]2OCSCC2C1 + [H] (hydrogen atom) | 397.4 |
| C-H | [CH]1CC2CSCOC2C1 + [H] (hydrogen atom) | 405.2 |
| C-H | [CH]1CCC2OCSCC12 + [H] (hydrogen atom) | 407.8 |
| C-H | [CH]1CCC2CSCOC12 + [H] (hydrogen atom) | 416.0 |

**CN(CC#N)[N+](=O)[O-]**

| bond | radicals formed | bond dissociation enthalpy (kJ/mol) |
| --- | --- | --- |
| N-N | C[N]CC#N + O=[N+][O-] | 190.6 |
| C-N | C[N][N+](=O)[O-] + [CH2]C#N | 306.0 |
| C-H | CN([CH]C#N)[N+](=O)[O-] + [H] (hydrogen atom) | 357.6 |
| C-N | [CH3] (methyl radical) + N#CC[N][N+](=O)[O-] | 368.0 |
| C-H | [CH2]N(CC#N)[N+](=O)[O-] + [H] (hydrogen atom) | 402.1 |
| C-C | [CH2]N(C)[N+](=O)[O-] + [C]#N | 451.7 |

**C=CC1CCCN1**

| bond | radicals formed | bond dissociation enthalpy (kJ/mol) |
| --- | --- | --- |
| C-H | C=C[C]1CCCN1 + [H] (hydrogen atom) | 314.4 |
| C-H | C=CC1CC[CH]N1 + [H] (hydrogen atom) | 379.3 |
| C-C | [CH]=C (vinyl radical) + [CH]1CCCN1 | 389.1 |
| N-H | C=CC1CCC[N]1 + [H] (hydrogen atom) | 390.9 |
| C-H | C=CC1C[CH]CN1 + [H] (hydrogen atom) | 407.6 |
| C-H | C=CC1[CH]CCN1 + [H] (hydrogen atom) | 409.1 |
| C-H | C=[C]C1CCCN1 + [H] (hydrogen atom) | 453.7 |
| C-H | [CH]=CC1CCCN1 + [H] (hydrogen atom) | 465.2 |